Electron affinities of radicals (computed, gas phase, 298.15 K, machine-learned potential, ±0.7 kcal/mol):

radical	anion	electron affinity (kcal/mol)
CC1(OC(C(=O)n2ncnn2)C(C)(C)C)CCCC[N]C1	CC1(OC(C(=O)n2ncnn2)C(C)(C)C)CCCC[N-]C1	25.9
CC1(O[C](C(=O)n2ncnn2)C(C)(C)C)CCCCNC1	CC1(O[C-](C(=O)n2ncnn2)C(C)(C)C)CCCCNC1	54.4
CC1(P(CF)CC(F)(F)F)CCC(N)N(CC[O])C1	CC1(P(CF)CC(F)(F)F)CCC(N)N(CC[O-])C1	61.6